Geometry (computed, gas phase, Å, at the energy minimum)

21
C8H7F3O2S
H -2.1374 -0.5395 1.8239
F -1.0683 -3.8329 -0.1992
C -1.5318 -0.0730 1.0524
C 2.2522 2.7043 -0.3783
H -0.0884 0.3462 -1.1927
C 1.0364 0.5666 0.6397
H 2.3448 4.8292 -0.7357
O -1.5119 -1.7238 -0.7483
F -2.7902 -3.3344 -1.3936
O 3.9175 3.8664 -1.5447
F -2.7499 -2.8638 0.7113
C 0.3743 -0.2922 -0.4399
H 1.7740 -0.0212 1.1853
C 2.8803 3.8886 -0.9237
H 1.1000 -0.9382 -0.9291
C -0.7147 -1.0792 0.2593
C -2.0191 -2.9156 -0.4100
S -0.3032 1.0104 1.8319
H -0.2826 -1.8311 0.9210
H -2.1721 0.4887 0.3746
C 1.6900 1.7445 0.0958
SMILES: O=CC#C[C@@H]1C[C@H](OC(F)(F)F)CS1

33
C11H11BrClFN4O3S
C -4.2718 -0.3644 -1.2813
O 0.1103 -2.1675 -1.3254
C -1.6810 0.1131 -1.6069
C -0.5342 2.2001 0.0241
H -0.0101 -2.6835 0.6050
C 1.7481 -3.5161 -0.2540
H 1.2281 -4.3452 -0.7289
H -0.1379 1.1454 -2.5277
C 0.5464 0.0706 0.7357
N 1.4208 3.7129 2.4732
N 0.2251 3.7852 3.1239
N 1.2905 3.1486 1.3238
S 0.6594 -1.0101 -2.3518
H 0.9824 0.6540 1.5455
H -1.6998 3.1110 2.4908
C -0.2612 0.4134 -1.7232
Cl 2.2448 -4.1503 1.3650
C -0.6466 3.2361 2.3157
H 1.3251 1.4183 -0.6965
O 2.8370 -3.0848 -0.9845
H 2.2970 -0.8251 -0.1282
O -4.9453 0.1832 -0.4379
F -0.6963 -0.3669 1.1946
C -2.8625 -0.0936 -1.4576
Br -0.7243 3.5497 -1.3791
H -4.7009 -1.1070 -1.9669
H 1.8721 -1.4271 1.4613
C 1.4594 -1.1250 0.4989
N -0.0142 2.8299 1.2013
C 0.3377 1.0283 -0.4423
H 3.3650 -3.8443 -1.2419
C 0.7818 -2.3565 -0.0662
H -1.5449 1.8676 0.2413
SMILES: O=CC#C[C@@H]1SO[C@@H]([C@@H](O)Cl)C[C@H](F)[C@@H]1[C@H](Br)n1cnnn1

33
C11H11BrClFN4O3S
N -0.4006 2.5568 -1.2577
N -1.1508 2.2371 -3.2069
C 1.3234 -0.9989 0.7289
N -0.0367 3.0092 -3.3400
H 1.1282 0.4500 -0.8751
N -1.3789 1.9623 -1.9703
C 0.4057 3.1976 -2.1222
C 1.4976 -2.1298 -1.5458
C -1.8991 -0.5497 1.6149
H 2.4025 -1.0968 0.8359
H 0.8764 -1.1286 1.7154
Br -1.8019 3.4307 0.9922
C -2.5166 -1.9341 3.7949
H 3.2926 -2.0357 -2.2280
H -3.5150 -2.3909 3.7802
H 1.0757 -1.3515 -2.1802
H 1.1482 -3.0802 0.3164
C -2.1657 -1.1698 2.6179
Cl 1.1015 -3.6604 -2.3988
C -0.2261 1.0454 0.7110
C -1.4830 0.1856 0.4323
F 2.1026 1.2328 0.6832
H 1.2740 3.7608 -1.8311
C 1.0706 0.4099 0.2127
C -0.3166 2.4729 0.1755
O -1.7706 -2.0729 4.7370
H 0.5728 3.0194 0.4688
H -0.1241 1.1479 1.7929
O 2.8656 -1.9916 -1.3689
C 0.8569 -2.1455 -0.1624
O -0.5657 -2.2426 -0.2606
S -1.3402 -0.9715 -0.9745
H -2.3027 0.8321 0.1127
SMILES: O=CC#C[C@@H]1SO[C@@H]([C@@H](O)Cl)C[C@H](F)[C@H]1[C@H](Br)n1cnnn1

14
C5H3N3O2S
O 2.5282 -4.3761 -0.2499
H 3.0791 -3.6660 1.5557
O -2.0776 2.5486 -1.9837
S -0.7060 0.2092 -0.9138
C 1.0614 -1.3160 0.5510
N -0.5534 1.8235 1.0746
C -1.1242 1.6541 -0.0846
H -1.8769 3.4775 -0.2413
N -2.0752 2.5388 -0.5670
C 2.4969 -3.5492 0.6321
H -2.9938 2.3568 -2.2024
N 0.2562 0.7807 1.4002
C 0.2827 -0.1390 0.4712
C 1.7027 -2.3429 0.5580
SMILES: O=CC#Cc1nnc(NO)s1

43
C19H21NOS
H -0.0332 1.5224 0.8795
C 1.0404 1.5690 1.1110
C 3.4030 0.7322 3.4336
N 0.3591 3.7773 -4.5532
H 3.7207 0.9940 1.2813
C 0.7583 3.8237 -3.2793
C -3.5944 -2.1406 0.9548
H -2.8562 -0.6215 -0.4074
C 3.1014 0.4536 1.9833
H 1.1815 4.7630 -2.9486
O 1.6450 2.6133 0.9747
C -2.9958 -1.7065 -0.3823
H 4.1826 1.4434 3.6567
H -2.8467 -0.6001 2.2799
C 0.1057 1.5619 -2.8451
C 3.7811 -0.5873 2.8201
H -1.6627 -3.3930 -0.2455
C 1.6888 0.3173 1.5529
C -0.4033 -1.6621 -0.3561
H -0.7454 0.5937 -4.5732
H -3.3211 -2.0841 3.0910
H -4.6121 -1.7488 1.0325
C -0.0408 0.4315 -1.9803
H 1.5893 -1.7531 1.7810
C -2.8409 -1.6889 2.1960
H 1.0012 2.8687 -1.3715
C -0.3787 -1.1101 1.0933
C -0.3126 1.5000 -4.1763
H -0.9763 -0.2013 1.1267
H -1.6380 -2.5986 -1.8081
H 4.8249 -0.7762 2.6236
H 2.5649 0.7342 4.1145
H -0.4851 2.5987 -6.0102
H 3.2161 -1.4540 3.1277
C -1.6855 -2.4186 -0.7340
H -3.7303 -1.9284 -1.1571
C 0.6578 2.7612 -2.3904
C 1.0358 -0.8568 1.5165
S -1.1160 -2.2263 2.3243
C -0.1763 -0.5362 -1.2661
H 0.4329 -2.3601 -0.4583
C -0.1653 2.6236 -4.9765
H -3.6740 -3.2299 0.9646
SMILES: O=C/C(=C\[C@@H]1SCCCC[C@H]1C#Cc1ccncc1)C1CC1